Tautomers (computed, gas phase, 298.15 K, ±0.02 eV):

tautomer A: tautomer B, ΔH (A to B) (eV), ΔG (A to B) (eV), B at equilibrium (%)
COCC(=O)CO[N+](=O)[O-]: COC=C(O)CO[N+](=O)[O-], 0.297, 0.281, <1
COCC(=O)CO[N+](=O)[O-]: COCC(O)=CO[N+](=O)[O-], 0.388, 0.373, <1